**Reaction thermochemistry (computed, isolated molecules, 298.15 K, ±0.7 kcal/mol)**

| reaction | type | ΔH (kcal/mol) | Gibbs energy of reaction (kcal/mol) |
| --- | --- | --- | --- |
| CC(=O)NCC(N)C(=O)NCOC(C)=O + C (methane) = CC (ethane) + CC(=O)NCC(N)C(=O)NCOC=O | exchange of groups with methane | 13.4 | 13.0 |
| CC(=O)NCC(N)C(=O)NCOC(C)=O + ClCl (chlorine) = CC(=O)NCC(N)C(=O)NC(Cl)OC(C)=O + Cl (hydrogen chloride) | chlorination of a saturated carbon | -26.5 | -25.2 |
| CC(=O)NCC(N)C(=O)NCOC(C)=O + O (water) = CC(=O)O (acetic acid) + CC(=O)OCNC(=O)C(N)CN | hydrolysis of the C(=O)-N bond | 4.6 | 3.1 |
| CC(=O)NCC(N)C(=O)NCOC(C)=O + C (methane) = CC(=O)NCC(C)N + CC(=O)OCNC=O | exchange of groups with methane | 8.7 | 5.8 |
| CC(=O)NCC(N)C(=O)NCOC(C)=O + O (water) = CC(=O)NCC(N)C(=O)O + CC(=O)OCN | hydrolysis of the C(=O)-N bond | 3.0 | 1.3 |
| CC(=O)NCC(N)C(=O)NCOC(C)=O + ClCl (chlorine) = CC(=O)NCC(N)C(=O)NCOC(=O)CCl + Cl (hydrogen chloride) | chlorination of a saturated carbon | -25.1 | -23.4 |
| CC(=O)NCC(N)C(=O)NCOC(C)=O + O (water) = CC(=O)NCC(N)C(=O)NCO + CC(=O)O (acetic acid) | hydrolysis of the C(=O)-O bond | 1.3 | -0.2 |
| CC1CC(C)C(=O)O1 + ClCl (chlorine) = CC1CC(C)(Cl)C(=O)O1 + Cl (hydrogen chloride) | chlorination of a saturated carbon | -29.2 | -28.3 |
| CC1CC(C)C(=O)O1 + ClCl (chlorine) = CC1CC(C)(Cl)OC1=O + Cl (hydrogen chloride) | chlorination of a saturated carbon | -32.9 | -32.0 |
| C#CC(CC=O)CC(F)F + ClCl (chlorine) = C#CC(CC=O)C(Cl)C(F)F + Cl (hydrogen chloride) | chlorination of a saturated carbon | -26.0 | -25.3 |
| C#CC(CC=O)CC(F)F + CO (methanol) = C#CC(CC(F)F)CC(O)OC | addition of methanol to the carbonyl group | -13.0 | -0.3 |
| C#CC(CC=O)CC(F)F + NO (hydroxylamine) = C#CC(CC=NO)CC(F)F + O (water) | oxime formation | -13.1 | -11.8 |
| C#CC(CC=O)CC(F)F + C#N (hydrogen cyanide) = C#CC(CC(F)F)CC(O)C#N | addition of hydrogen cyanide to the carbonyl group | -13.5 | -1.9 |
| C#CC(CC=O)CC(F)F + [H][H] (hydrogen) = C#CC(CCO)CC(F)F | hydrogenation of the C=O bond | -16.8 | -7.8 |
| C#CC(CC=O)CC(F)F + C (methane) = C#CCCC(F)F + CCC=O (propanal) | exchange of groups with methane | 2.5 | 0.1 |
| C#CC(CC=O)CC(F)F + O (water) = C#CC(CC(O)O)CC(F)F | hydration of the carbonyl group | -8.1 | 3.3 |
| C#CC(CC=O)CC(F)F + [H][H] (hydrogen) = C=CC(CC=O)CC(F)F | hydrogenation of the C#C bond to C=C | -40.5 | -31.4 |
| CC(=O)NCNC(=O)C(F)CC(N)=O + C (methane) = CC(=O)NCNC(=O)CF + CCC(N)=O | exchange of groups with methane | 8.5 | 4.2 |
| CC(=O)NCNC(=O)C(F)CC(N)=O + C (methane) = CC(=O)NCNC(C)=O + NC(=O)CCF | exchange of groups with methane | 6.2 | 2.5 |
| CC(=O)NCNC(=O)C(F)CC(N)=O + ClCl (chlorine) = NC(=O)CC(F)C(=O)NCNC(=O)CCl + Cl (hydrogen chloride) | chlorination of a saturated carbon | -24.8 | -23.4 |
| CC(=O)NCNC(=O)C(F)CC(N)=O + O (water) = CC(=O)O (acetic acid) + NCNC(=O)C(F)CC(N)=O | hydrolysis of the C(=O)-N bond | 6.5 | 4.4 |
| CC(=O)NCNC(=O)C(F)CC(N)=O + ClCl (chlorine) = CC(=O)NCNC(=O)C(F)C(Cl)C(N)=O + Cl (hydrogen chloride) | chlorination of a saturated carbon | -27.4 | -26.2 |
| CN(C)c1nccs1 + ClCl (chlorine) = CN(C)c1nc(Cl)cs1 + Cl (hydrogen chloride) | chlorination of the aromatic ring | -28.6 | -28.2 |
| CN(C)c1nccs1 + ClCl (chlorine) = CN(CCl)c1nccs1 + Cl (hydrogen chloride) | chlorination of a saturated carbon | -31.7 | -31.0 |
| CN(C)c1nccs1 + O[N+](=O)[O-] (nitric acid) = CN(C)c1nc([N+](=O)[O-])cs1 + O (water) | nitration of the aromatic ring with nitric acid | -28.2 | -27.1 |
| CN(C)c1nccs1 + ClCl (chlorine) = CN(C)c1ncc(Cl)s1 + Cl (hydrogen chloride) | chlorination of the aromatic ring | -24.6 | -24.3 |
| CN(C)c1nccs1 + O[N+](=O)[O-] (nitric acid) = CN(C)c1ncc([N+](=O)[O-])s1 + O (water) | nitration of the aromatic ring with nitric acid | -27.4 | -26.4 |
| C=Cc1nc(F)cc(CN)n1 + O (water) = NCc1cc(F)nc(CCO)n1 | addition of water to the C=C bond | -8.3 | 3.2 |
| C=Cc1nc(F)cc(CN)n1 + BrBr (bromine) = NCc1cc(F)nc(C(Br)CBr)n1 | addition of bromine to the C=C bond | -25.0 | -13.6 |
| C=Cc1nc(F)cc(CN)n1 + C=CC=C (1,3-butadiene) = NCc1cc(F)nc(C2CC=CCC2)n1 | Diels-Alder reaction with 1,3-butadiene | -37.7 | -23.0 |
| C=Cc1nc(F)cc(CN)n1 + O[N+](=O)[O-] (nitric acid) = C=Cc1nc(F)c([N+](=O)[O-])c(CN)n1 + O (water) | nitration of the aromatic ring with nitric acid | -19.8 | -18.1 |
| C=Cc1nc(F)cc(CN)n1 + Cl (hydrogen chloride) = CC(Cl)c1nc(F)cc(CN)n1 | addition of hydrogen chloride to the C=C bond | -12.4 | -1.8 |
| C=Cc1nc(F)cc(CN)n1 + Cl (hydrogen chloride) = NCc1cc(F)nc(CCCl)n1 | addition of hydrogen chloride to the C=C bond | -12.5 | -1.8 |
| C=Cc1nc(F)cc(CN)n1 + ClCl (chlorine) = C=Cc1nc(F)c(Cl)c(CN)n1 + Cl (hydrogen chloride) | chlorination of the aromatic ring | -25.1 | -24.7 |